# Vibrations (calculated, gas phase, harmonic)

## CN[C@@H](C=O)n1cnc2c(F)ccc(C#N)c21, C11H9FN4O

Frequencies (harmonic, cm-1): 42, 66, 91, 101, 131, 144, 148, 174, 194, 216, 242, 280, 295, 341, 401, 423, 444, 484, 488, 554, 593, 611, 632, 637, 648, 684, 700, 763, 784, 787, 830, 882, 949, 951, 990, 1025, 1038, 1062, 1158, 1162, 1169, 1211, 1233, 1242, 1275, 1284, 1313, 1322, 1358, 1383, 1391, 1412, 1456, 1465, 1502, 1515, 1533, 1541, 1555, 1642, 1660, 1791, 2267, 2998, 3002, 3021, 3080, 3139, 3210, 3226, 3241, 3556
Zero-point energy: 503.2 kJ/mol
Entropy at 298.15 K (vibrations below 60 cm^-1 counted as 60): 505.3 J/(mol K)
Rotational constants (GHz): 0.762, 0.404, 0.337

## CC(C)[C@@H]1C(=O)NC(=O)[C@@H]1C, C8H13NO2

Frequencies (harmonic, cm-1): 55, 117, 144, 182, 200, 228, 240, 254, 278, 311, 353, 394, 456, 466, 557, 613, 639, 654, 737, 740, 789, 846, 905, 923, 944, 978, 996, 1054, 1088, 1121, 1158, 1171, 1209, 1219, 1261, 1288, 1326, 1342, 1366, 1371, 1379, 1383, 1412, 1420, 1430, 1495, 1500, 1507, 1512, 1516, 1521, 1795, 1837, 3028, 3033, 3037, 3044, 3055, 3082, 3107, 3111, 3116, 3127, 3133, 3142, 3624
Zero-point energy: 540.2 kJ/mol
Entropy at 298.15 K (vibrations below 60 cm^-1 counted as 60): 425.3 J/(mol K)
Rotational constants (GHz): 1.582, 1.004, 0.768

## C=Cc1cc(CN)c(C(N)=O)o1, C8H10N2O2

Frequencies (harmonic, cm-1): 58, 80, 95, 132, 141, 168, 174, 198, 264, 284, 368, 382, 412, 471, 536, 554, 588, 616, 669, 699, 740, 766, 787, 842, 886, 926, 928, 986, 1007, 1047, 1084, 1107, 1114, 1153, 1198, 1224, 1315, 1321, 1365, 1389, 1410, 1426, 1452, 1490, 1560, 1612, 1647, 1663, 1690, 1739, 3058, 3109, 3164, 3187, 3250, 3260, 3491, 3580, 3614, 3755
Zero-point energy: 461.9 kJ/mol
Entropy at 298.15 K (vibrations below 60 cm^-1 counted as 60): 453.4 J/(mol K)
Rotational constants (GHz): 1.439, 0.703, 0.489

## N[C@@H](C(=O)NCBr)C(F)(F)F, C4H6BrF3N2O

Frequencies (harmonic, cm-1): 28, 46, 56, 77, 159, 208, 256, 276, 316, 332, 377, 410, 495, 523, 581, 598, 635, 673, 687, 775, 844, 860, 942, 1001, 1110, 1152, 1159, 1210, 1234, 1243, 1266, 1294, 1306, 1368, 1416, 1477, 1544, 1672, 1781, 3086, 3134, 3215, 3510, 3597, 3602
Zero-point energy: 308.2 kJ/mol
Entropy at 298.15 K (vibrations below 60 cm^-1 counted as 60): 453.6 J/(mol K)
Rotational constants (GHz): 2.127, 0.292, 0.281

## Fc1ccc(COCc2ccc(F)cc2)cc1, C14H12F2O

Frequencies (harmonic, cm-1): 16, 27, 37, 56, 84, 146, 182, 244, 316, 339, 342, 391, 414, 422, 424, 424, 426, 494, 506, 573, 585, 643, 644, 716, 718, 775, 779, 833, 836, 843, 847, 862, 864, 939, 956, 964, 981, 982, 994, 1034, 1034, 1052, 1111, 1115, 1125, 1175, 1176, 1234, 1237, 1263, 1265, 1270, 1299, 1320, 1321, 1336, 1346, 1390, 1406, 1448, 1453, 1502, 1504, 1552, 1553, 1645, 1646, 1659, 1659, 3022, 3026, 3098, 3099, 3178, 3179, 3189, 3190, 3215, 3216, 3216, 3216
Zero-point energy: 595.7 kJ/mol
Entropy at 298.15 K (vibrations below 60 cm^-1 counted as 60): 495.7 J/(mol K)
Rotational constants (GHz): 0.970, 0.223, 0.194

## COc1ccc(-c2ccccc2)cn1, C12H11NO

Frequencies (harmonic, cm-1): 54, 69, 96, 122, 180, 219, 237, 284, 331, 409, 414, 443, 492, 520, 569, 616, 626, 649, 710, 730, 760, 785, 846, 851, 859, 929, 955, 989, 992, 1005, 1012, 1020, 1046, 1062, 1074, 1102, 1145, 1173, 1186, 1202, 1208, 1280, 1305, 1318, 1329, 1338, 1359, 1408, 1473, 1484, 1494, 1510, 1522, 1550, 1609, 1629, 1652, 1658, 3055, 3133, 3168, 3173, 3177, 3181, 3187, 3191, 3198, 3209, 3219
Zero-point energy: 531.0 kJ/mol
Entropy at 298.15 K (vibrations below 60 cm^-1 counted as 60): 443.3 J/(mol K)
Rotational constants (GHz): 2.593, 0.318, 0.290